## Electron affinities of radicals (calculated, gas phase, 298.15 K, ±3 kJ/mol)

| radical | anion | electron affinity (kJ/mol) |
| --- | --- | --- |
| CC1(N)C[C](C(=O)c2ccnc(NCC(N)=O)c2)CS1 | CC1(N)C[C-](C(=O)c2ccnc(NCC(N)=O)c2)CS1 | 241 |
| CC1(N)CC(C(=O)c2ccnc([N]CC(N)=O)c2)CS1 | CC1(N)CC(C(=O)c2ccnc([N-]CC(N)=O)c2)CS1 | 266 |
| CC1(N)CC(C(=O)c2ccnc(N[CH]C(N)=O)c2)CS1 | CC1(N)CC(C(=O)c2ccnc(N[CH-]C(N)=O)c2)CS1 | 173 |
| CC1(N)CC(C(=O)c2ccnc(NCC([NH])=O)c2)CS1 | CC1(N)CC(C(=O)c2ccnc(NCC([NH-])=O)c2)CS1 | 346 |